Conformers of c1cnc([C@@H]2CO2)c([C@H]2CO2)c1 (calculated, isolated molecules, atoms numbered as in the SMILES, hydrogens last, ±0.4 kJ/mol):

conformer  shape                                  energy above the lowest (kJ/mol)
1          N3-C4-C5-C6 -45°; C4-C8-C9-C10 111°    0.00
2          N3-C4-C5-C6 -130°; C4-C8-C9-C10 -146°  2.68
3          N3-C4-C5-C6 91°; C4-C8-C9-C10 109°     12.42
4          N3-C4-C5-C6 109°; C4-C8-C9-C10 -130°   17.76